# Computed conformers (gas phase, atoms numbered as in the SMILES, hydrogens last, ±0.1 kcal/mol)

## Clc1ccc(CC(Cl)Cl)cc1

conformer: shape | relative energy (kcal/mol)
- 1: C4-C5-C6-C7 -97°; C5-C6-C7-Cl8 -172° | 0.00
- 2: C4-C5-C6-C7 -90°; C5-C6-C7-Cl8 62° | 0.55
- 3: C4-C5-C6-C7 1°; C5-C6-C7-Cl8 63° | 3.26

## Clc1ccc(C[C@H](Cl)c2cccs2)cc1

- 1: C4-C5-C6-C7 -90°; C5-C6-C7-Cl8 -174°; C6-C7-C9-C10 -107° | 0.00
- 2: C4-C5-C6-C7 85°; C5-C6-C7-Cl8 67°; C6-C7-C9-C10 95° | 0.96
- 3: C4-C5-C6-C7 99°; C5-C6-C7-Cl8 -64°; C6-C7-C9-C10 -122° | 1.13